## Computed isomers (isolated molecules, 298.15 K)

### C5H8O3S (±0.018 eV)

| isomer | enthalpy above the lowest of these (eV) |
| --- | --- |
| CC(=O)OCC(=O)CS | 0.504 |
| O=C(O)CCC(=O)CS | 0.000 |

### C7H8ClN (±0.008 eV)

| isomer | enthalpy above the lowest of these (eV) |
| --- | --- |
| N#C[C@@H]1C[C@@H]1/C=C\CCl | 0.046 |
| N#C[C@@H]1C[C@H]1/C=C\CCl | 0.032 |
| N#C[C@@H]1C[C@@H]1/C=C/CCl | 0.011 |
| N#C[C@@H]1C[C@H]1/C=C/CCl | 0.000 |